**Geometry and vibrations (calculated, gas phase, Å, at the energy minimum)**

CC[C@@H]1COC(=O)[C@@H]1c1ccc(F)cc1, C12H13FO2

Harmonic vibrations (cm^-1): 35, 54, 68, 95, 146, 164, 184, 240, 256, 269, 315, 361, 414, 419, 422, 499, 535, 567, 615, 645, 710, 725, 739, 789, 814, 829, 833, 849, 878, 928, 956, 964, 977, 984, 1036, 1038, 1051, 1087, 1116, 1118, 1169, 1181, 1186, 1219, 1245, 1253, 1269, 1274, 1317, 1325, 1330, 1351, 1373, 1401, 1407, 1423, 1450, 1494, 1509, 1514, 1529, 1556, 1643, 1661, 1845, 3016, 3029, 3039, 3054, 3069, 3083, 3112, 3122, 3140, 3174, 3208, 3216, 3221
Zero-point energy: 6.207 eV
Entropy at 298.15 K (vibrations below 60 cm^-1 counted as 60): 479.4 J/(mol K)
Rotational constants (GHz): 1.071, 0.367, 0.317

28
CC[C@@H]1COC(=O)[C@@H]1c1ccc(F)cc1 C12H13FO2
C -1.23 -0.80 0.38
H 3.44 2.10 -0.26
H 2.18 0.33 0.94
H -3.27 1.10 0.49
H -2.61 2.07 1.80
H 1.34 1.19 -3.86
H -3.11 0.41 2.10
F 3.13 2.68 -2.75
C 1.02 -0.23 -0.77
H -0.59 0.59 1.89
H -2.22 -1.59 2.19
C 0.80 0.01 -2.13
H 0.06 -0.58 -2.66
C 0.16 -1.26 -0.08
H 0.03 -2.11 -0.75
H -0.79 1.29 0.30
C 2.69 1.51 -0.77
H -1.94 -0.83 -0.45
C 1.98 0.52 -0.10
C 0.74 -1.86 1.20
C -1.24 0.59 1.01
C 2.44 1.73 -2.11
H -1.93 -2.80 0.92
C -2.64 1.07 1.37
O -0.28 -2.21 2.01
C 1.50 0.99 -2.81
C -1.54 -1.89 1.40
O 1.88 -2.05 1.49

CC[C@@H]1COC(=O)[C@@H]1c1ccco1, C10H12O3

Harmonic vibrations (cm^-1): 52, 61, 88, 98, 156, 180, 235, 242, 301, 313, 352, 426, 523, 585, 610, 672, 708, 728, 748, 790, 813, 839, 854, 888, 895, 908, 949, 978, 992, 1031, 1040, 1053, 1088, 1105, 1118, 1167, 1170, 1186, 1226, 1244, 1251, 1263, 1276, 1328, 1347, 1373, 1401, 1408, 1423, 1427, 1492, 1509, 1513, 1529, 1551, 1647, 1848, 3010, 3033, 3039, 3058, 3078, 3087, 3112, 3121, 3141, 3263, 3282, 3294
Zero-point energy: 5.611 eV
Entropy at 298.15 K (vibrations below 60 cm^-1 counted as 60): 448.1 J/(mol K)
Rotational constants (GHz): 1.177, 0.675, 0.496

25
CC[C@@H]1COC(=O)[C@@H]1c1ccco1 C10H12O3
H -2.64 -0.82 1.79
H -2.19 -2.41 1.19
O 2.04 -0.90 -2.13
C 0.11 0.29 -1.19
H -1.87 -1.35 -2.27
C -0.65 -0.89 0.94
C 2.22 1.27 -0.01
H 0.19 -1.59 0.88
C -1.24 -1.62 -1.41
C -1.81 -1.52 1.70
H -1.93 0.18 -0.42
C 2.35 2.43 0.83
C -1.04 -0.44 -0.46
H -1.63 -2.51 -0.94
H -0.29 -0.02 1.50
H -1.51 -1.82 2.70
H 2.99 0.58 -0.31
C 1.12 2.99 0.89
H 3.24 2.79 1.31
O 0.23 2.27 0.15
O 0.08 -1.94 -1.90
H -0.32 0.82 -2.05
C 0.92 1.22 -0.38
H 0.72 3.86 1.38
C 0.90 -0.87 -1.79